Calculated bond dissociation enthalpy by substituent (isolated molecules, 298.15 K, machine-learned potential, ±0.5 kcal/mol)

substituent,molecule,product,bond dissociation enthalpy (kcal/mol)
dimethylamino,CN(C)c1ccnc(N(C)C)n1,CN(C)c1c[c]nc(N(C)C)n1 + [H],106.2
tert-butyl,CN(C)c1ccnc(C(C)(C)C)n1,CN(C)c1c[c]nc(C(C)(C)C)n1 + [H],106.2
isopropyl,CC(C)c1nccc(N(C)C)n1,CC(C)c1n[c]cc(N(C)C)n1 + [H],106.5
ethynyl,C#Cc1nccc(N(C)C)n1,C#Cc1n[c]cc(N(C)C)n1 + [H],107.2
formyl,CN(C)c1ccnc(C=O)n1,CN(C)c1c[c]nc(C=O)n1 + [H],107.6
hydroxy,CN(C)c1ccnc(O)n1,CN(C)c1c[c]nc(O)n1 + [H],107.9
cyano,CN(C)c1ccnc(C#N)n1,CN(C)c1c[c]nc(C#N)n1 + [H],108.2
methylsulfonyl,CN(C)c1ccnc(S(C)(=O)=O)n1,CN(C)c1c[c]nc(S(C)(=O)=O)n1 + [H],108.4